**Enthalpies of homolysis of CN(CN)c1nnns1 (computed, gas phase, 298.15 K, ±2 kJ/mol)**

bond,radicals formed,enthalpy of homolysis (kJ/mol)
C-N,C[N]c1nnns1 + [CH2]N,318.9
C-N,methyl radical ([CH3]) + NC[N]c1nnns1,333.6
C-N,[CH2]N(C)c1nnns1 + amino radical ([NH2]),339.2
C-H,[CH2]N(CN)c1nnns1 + hydrogen atom ([H]),381.9
C-H,CN([CH]N)c1nnns1 + hydrogen atom ([H]),383.6
N-H,CN(C[NH])c1nnns1 + hydrogen atom ([H]),426.9
C-N,C[N]CN + [c]1nnns1,444.0